Vibrations, computed (isolated molecules, harmonic)

**O=CC/C=C\CC=O, C6H8O2**

Vibrational wavenumbers, cm⁻¹: 27, 72, 87, 136, 168, 251, 292, 447, 493, 570, 674, 733, 787, 821, 886, 974, 995, 1015, 1042, 1070, 1117, 1206, 1238, 1279, 1301, 1330, 1410, 1420, 1428, 1470, 1481, 1703, 1772, 1783, 2942, 2951, 3030, 3058, 3085, 3116, 3170, 3191
Zero-point energy: 3.473 eV
Entropy at 298.15 K (vibrations below 60 cm^-1 counted as 60): 389.9 J/(mol K)
Rotational constants (GHz): 2.742, 1.681, 1.256

**O=CC/C=C/CS, C5H8OS**

Vibrational wavenumbers, cm⁻¹: 32, 94, 126, 146, 211, 254, 311, 363, 467, 674, 710, 725, 796, 851, 905, 978, 1007, 1020, 1098, 1121, 1193, 1241, 1271, 1315, 1332, 1377, 1417, 1451, 1479, 1724, 1784, 2704, 2927, 3013, 3062, 3065, 3119, 3151, 3163
Zero-point energy: 3.204 eV
Entropy at 298.15 K (vibrations below 60 cm^-1 counted as 60): 385.0 J/(mol K)
Rotational constants (GHz): 4.768, 0.837, 0.754

**O=CC/C=C\CS, C5H8OS**

Vibrational wavenumbers, cm⁻¹: 54, 88, 122, 155, 263, 273, 330, 446, 528, 645, 716, 749, 800, 838, 866, 982, 995, 1021, 1040, 1100, 1197, 1244, 1266, 1281, 1345, 1411, 1430, 1465, 1484, 1706, 1783, 2702, 2929, 3026, 3067, 3075, 3124, 3166, 3186
Zero-point energy: 3.217 eV
Entropy at 298.15 K (vibrations below 60 cm^-1 counted as 60): 378.6 J/(mol K)
Rotational constants (GHz): 3.299, 1.458, 1.127

**O=CC/C=C\C[N+](=O)[O-], C5H7NO3**

Vibrational wavenumbers, cm⁻¹: 33, 54, 61, 78, 162, 237, 297, 470, 475, 510, 554, 641, 716, 812, 858, 917, 935, 1002, 1010, 1024, 1069, 1129, 1215, 1241, 1286, 1294, 1343, 1398, 1413, 1437, 1470, 1494, 1616, 1701, 1778, 2971, 3063, 3115, 3127, 3163, 3182, 3196
Zero-point energy: 3.319 eV
Entropy at 298.15 K (vibrations below 60 cm^-1 counted as 60): 408.0 J/(mol K)
Rotational constants (GHz): 3.135, 0.908, 0.766

**O=NOC/C=C\CBr, C4H6BrNO2**

Vibrational wavenumbers, cm⁻¹: 21, 28, 65, 146, 196, 272, 345, 370, 467, 528, 596, 652, 790, 818, 897, 956, 1006, 1014, 1066, 1100, 1195, 1238, 1274, 1300, 1371, 1442, 1490, 1515, 1704, 1708, 3085, 3120, 3137, 3165, 3181, 3193
Zero-point energy: 2.755 eV
Entropy at 298.15 K (vibrations below 60 cm^-1 counted as 60): 406.8 J/(mol K)
Rotational constants (GHz): 3.597, 0.461, 0.446

**O=NOC/C=C/CF, C4H6FNO2**

Vibrational wavenumbers, cm⁻¹: 41, 62, 152, 183, 198, 228, 249, 368, 507, 620, 720, 724, 810, 916, 989, 1004, 1048, 1052, 1123, 1131, 1276, 1291, 1300, 1321, 1403, 1428, 1485, 1510, 1708, 1743, 3047, 3050, 3090, 3100, 3174, 3180
Zero-point energy: 2.804 eV
Entropy at 298.15 K (vibrations below 60 cm^-1 counted as 60): 386.8 J/(mol K)
Rotational constants (GHz): 5.287, 0.840, 0.759